Tautomers, calculated (gas phase, 298.15 K, from a machine-learned potential, ±2 kJ/mol):

tautomer A: tautomer B | ΔH (A to B) (kJ/mol) | ΔG (A to B) (kJ/mol)
CC(=O)NCN(C=O)CCN: CC(O)=NCN(C=O)CCN | 53.1 | 55.9
CC(=O)NCN(C=O)CCN: C=C(O)NCN(C=O)CCN | 106.1 | 112.9
CC(=O)NCN(C=O)Cc1ccccc1: C=C(O)NCN(C=O)Cc1ccccc1 | 114.1 | 116.6
CC(=O)NCN(C=O)Cc1ccccc1: CC(O)=NCN(C=O)Cc1ccccc1 | 53.3 | 60.2